One bond to hydrogen stretched or pressed, computed positions (Å) and forces (meV/Å, ±9). Atoms in the order of the SMILES, hydrogens last

| molecule | bond | relaxed length (Å) | length (Å) | force on H, away from its neighbour (meV/Å) | energy above the relaxed shape (meV) |
| --- | --- | --- | --- | --- | --- |
| C=C(CO/C=C/C=O)P(C)C | C10–H20 | 1.090 | 1.003 | 3732 | 149 |
| C[S@](=O)[C@@H](C=O)/C=C/c1ccc([N+](=O)[O-])cc1 | C16–H27 | 1.078 | 0.992 | 3980 | 158 |
| N#CC/C=C\C=N\CC#N | C5–H14 | 1.081 | 0.995 | 3914 | 156 |
| C=C/C=C/C=N/c1ccncc1 | C11–H21 | 1.083 | 0.952 | 6632 | 379 |

C=C(CO/C=C/C=O)P(C)C:

C1: at (0.057, -0.130, 1.888); force (3, -24, -4)
C2: at (-0.789, -0.238, 0.862); force (-36, 3, -4)
C3: at (-0.917, -1.517, 0.072); force (11, 2, -36)
O4: at (0.122, -2.461, 0.316); force (-11, 0, 16)
C5: at (1.290, -2.251, -0.300); force (10, 30, -29)
C6: at (1.649, -1.220, -1.084); force (-2, -14, 3)
C7: at (2.983, -1.233, -1.668); force (-31, 32, -3)
O8: at (3.423, -0.361, -2.389); force (6, -15, 8)
P9: at (-2.005, 1.031, 0.360); force (57, -38, 25)
C10: at (-1.209, 1.621, -1.193); force (1836, -2789, 1179)
C11: at (-1.560, 2.425, 1.461); force (-18, -9, -25)
H12: at (0.703, -0.953, 2.164); force (1, 5, -1)
H13: at (0.127, 0.772, 2.476); force (2, 16, 13)
H14: at (-1.836, -2.028, 0.353); force (-7, -2, 7)
H15: at (-0.966, -1.312, -1.002); force (1, 0, 30)
H16: at (1.982, -3.058, -0.100); force (9, -15, 7)
H17: at (1.015, -0.372, -1.292); force (2, -3, -2)
H18: at (3.600, -2.113, -1.410); force (18, -13, 2)
H19: at (-0.174, 1.920, -1.032); force (41, -58, 23)
H20: at (-1.729, 2.407, -1.535); force (-1941, 2925, -1266)
H21: at (-1.247, 0.847, -1.959); force (40, -40, 42)
H22: at (-0.498, 2.666, 1.416); force (10, 0, 0)
H23: at (-1.841, 2.197, 2.487); force (-2, 3, 7)
H24: at (-2.133, 3.294, 1.140); force (2, 1, 10)

C[S@](=O)[C@@H](C=O)/C=C/c1ccc([N+](=O)[O-])cc1:

C1: at (1.181, -3.341, -0.475); force (-24, -14, -14)
S2: at (2.635, -2.451, -1.029); force (24, 23, 24)
O3: at (3.140, -1.699, 0.139); force (-12, -16, -21)
C4: at (1.754, -1.176, -2.099); force (-19, -14, 7)
C5: at (1.358, -1.883, -3.366); force (1, 14, 6)
O6: at (0.247, -2.312, -3.567); force (-17, -7, 1)
C7: at (0.645, -0.528, -1.363); force (15, 24, 17)
C8: at (0.869, 0.403, -0.425); force (-15, -13, -19)
C9: at (-0.158, 1.052, 0.395); force (36, -18, -10)
C10: at (-1.525, 0.968, 0.101); force (-14, 11, 2)
C11: at (-2.463, 1.587, 0.910); force (-4, 10, 10)
C12: at (-2.023, 2.296, 2.019); force (-43, -59, -79)
N13: at (-3.014, 2.955, 2.878); force (35, 0, -22)
O14: at (-2.599, 3.582, 3.841); force (24, -6, 3)
O15: at (-4.192, 2.837, 2.576); force (-23, -5, -2)
C16: at (-0.680, 2.409, 2.337); force (-1107, -1994, -3079)
C17: at (0.246, 1.784, 1.515); force (-22, -8, -24)
H18: at (1.548, -4.171, 0.124); force (1, 5, -7)
H19: at (0.620, -3.708, -1.334); force (13, 9, 19)
H20: at (0.581, -2.672, 0.137); force (3, -1, 0)
H21: at (2.586, -0.497, -2.294); force (5, 1, -2)
H22: at (2.162, -2.030, -4.104); force (16, -7, -12)
H23: at (-0.350, -0.894, -1.581); force (-1, -2, -1)
H24: at (1.893, 0.691, -0.215); force (7, -1, 0)
H25: at (-1.860, 0.431, -0.774); force (1, 0, 3)
H26: at (-3.518, 1.536, 0.694); force (-8, -4, -1)
H27: at (-0.406, 2.928, 3.137); force (1133, 2073, 3203)
H28: at (1.300, 1.855, 1.748); force (-6, -3, -1)

N#CC/C=C\C=N\CC#N:

N1: at (-1.980, -2.288, -3.424); force (-1, -7, -8)
C2: at (-1.800, -1.366, -2.751); force (-4, 14, 17)
C3: at (-1.551, -0.197, -1.903); force (1, -9, -7)
C4: at (-0.120, 0.254, -2.010); force (-60, -23, 38)
C5: at (0.751, 0.383, -1.001); force (-3501, -1232, 759)
C6: at (0.485, 0.087, 0.400); force (-102, -21, -24)
N7: at (1.402, 0.267, 1.267); force (21, -7, 28)
C8: at (1.060, -0.072, 2.639); force (24, 15, -21)
C9: at (1.224, 1.100, 3.506); force (-4, -47, -37)
N10: at (1.333, 2.019, 4.197); force (4, 52, 38)
H11: at (-1.835, -0.447, -0.884); force (6, 4, -7)
H12: at (-2.215, 0.602, -2.237); force (1, -2, -3)
H13: at (0.211, 0.500, -3.010); force (9, 2, -10)
H14: at (1.672, 0.708, -1.192); force (3619, 1276, -770)
H15: at (-0.501, -0.287, 0.688); force (2, -7, 12)
H16: at (1.746, -0.844, 2.986); force (4, -1, 1)
H17: at (0.037, -0.445, 2.751); force (-19, -9, -5)

C=C/C=C/C=N/c1ccncc1:

C1: at (-3.759, -3.526, -0.296); force (-29, -9, 27)
C2: at (-3.112, -2.639, 0.472); force (8, 14, 23)
C3: at (-2.010, -1.832, -0.010); force (-10, 1, 16)
C4: at (-1.350, -0.933, 0.742); force (-26, -19, -17)
C5: at (-0.256, -0.150, 0.206); force (32, 20, 16)
N6: at (0.366, 0.704, 0.925); force (-20, -26, 1)
C7: at (1.418, 1.421, 0.333); force (-23, 11, -5)
C8: at (2.726, 0.947, 0.385); force (17, 6, -3)
C9: at (3.734, 1.719, -0.178); force (-6, 15, -2)
N10: at (3.535, 2.900, -0.768); force (114, -132, 38)
C11: at (2.275, 3.342, -0.802); force (780, -5660, 2871)
C12: at (1.192, 2.656, -0.270); force (36, -91, 30)
H13: at (-4.580, -4.112, 0.089); force (22, 10, -12)
H14: at (-3.476, -3.678, -1.329); force (3, -4, -14)
H15: at (-3.410, -2.498, 1.504); force (4, -5, -21)
H16: at (-1.713, -1.973, -1.045); force (6, 1, -9)
H17: at (-1.615, -0.763, 1.778); force (2, 2, -2)
H18: at (0.014, -0.321, -0.841); force (-1, -1, 4)
H19: at (2.949, 0.002, 0.859); force (-4, 3, -4)
H20: at (4.756, 1.366, -0.155); force (14, -5, 3)
H21: at (2.140, 4.185, -1.224); force (-925, 5871, -2943)
H22: at (0.194, 3.068, -0.319); force (7, 0, 3)